Deprotonation enthalpies of CC#CC1C=C(CO)C1 (computed, gas phase, 298.15 K, ±0.02 eV)

ion formed	atom	deprotonation enthalpy (eV)
CC#CC1C=C(C[O-])C1	O	16.134